## Computed electron affinities of radicals (gas phase, 298.15 K, ±2 kJ/mol)

radical,anion,electron affinity (kJ/mol)
[CH2]S(=O)(=O)c1ccnc(C=C)n1,C=Cc1nccc(S([CH2-])(=O)=O)n1,261
C=Cc1nccc([S])n1,C=Cc1nccc([S-])n1,301